Electron affinities of radicals, calculated (isolated molecules, 298.15 K, machine-learned potential, ±0.5 kcal/mol):

radical: anion, electron affinity (kcal/mol)
- NC(=O)[CH]OCC=O: NC(=O)[CH-]OCC=O, 37.1
- NC(=O)[CH]OCC(F)(F)F: NC(=O)[CH-]OCC(F)(F)F, 37.3
- NC(=O)CO[CH]C(=O)O: NC(=O)CO[CH-]C(=O)O, 50.3
- NC(=O)CO[CH]C=O: NC(=O)CO[CH-]C=O, 54.7
- [NH]C(=O)COCC(F)(F)F: [NH-]C(=O)COCC(F)(F)F, 77.5
- [NH]C(=O)COCC=O: [NH-]C(=O)COCC=O, 77.7
- [NH]C(=O)COCC(=O)O: [NH-]C(=O)COCC(=O)O, 93.8
- NC(=O)COCC([O])=O: NC(=O)COCC(=O)[O-], 98.5